A distorted molecule: computed positions (Å), displacements from the relaxed shape (Å), forces (kcal/mol/Å, ±0.2) and work on the way back, half of force times distance (kcal/mol); atoms in the order of the SMILES, hydrogens last

# NC(=O)[C@@H](C=O)/C=C/CCO

atom,x (Å),y (Å),z (Å),dx (Å),dy (Å),dz (Å),Fx (kcal/mol/Å),Fy (kcal/mol/Å),Fz (kcal/mol/Å),work (kcal/mol)
N1,1.939,0.893,2.347,0.007,0.080,-0.030,79.1,-170.0,120.9,8.3
C2,1.446,1.815,1.653,0.076,0.002,-0.008,-65.1,106.8,-79.0,2.1
O3,1.698,3.026,1.762,0.017,0.045,-0.027,-0.7,-19.9,1.2,0.5
C4,0.401,1.345,0.624,0.111,-0.040,-0.046,-99.1,148.8,11.8,8.7
C5,0.157,2.504,-0.623,-0.239,0.262,-0.035,54.6,-228.1,-100.2,34.7
O6,0.090,1.862,-1.821,-0.044,0.049,-0.135,-15.4,106.2,125.9,5.6
C7,0.380,0.031,0.199,0.132,0.091,-0.097,-114.8,-118.3,10.8,13.5
C8,-0.878,-0.712,0.349,-0.013,0.082,0.053,79.2,39.9,-1.8,-1.1
C9,-0.903,-2.045,-0.258,0.059,0.079,0.120,37.7,-60.0,-77.0,5.9
C10,-1.329,-1.983,-1.832,0.086,-0.066,-0.005,-2.7,268.0,121.7,9.3
O11,-0.409,-1.118,-2.546,0.059,0.081,0.040,9.3,-112.4,-15.7,4.6
H12,2.612,1.134,3.209,0.007,0.080,0.128,-48.6,-16.4,-67.5,5.1
H13,1.664,-0.240,2.183,0.062,-0.109,-0.117,20.6,105.5,14.2,5.9
H14,-0.841,1.735,1.049,-0.184,0.055,-0.088,79.5,-34.0,-6.6,8.0
H15,0.783,3.254,-0.313,0.068,-0.025,0.115,12.0,81.2,-2.0,0.7
H16,1.251,-0.533,-0.148,0.096,-0.054,-0.020,-7.9,10.2,-3.7,0.6
H17,-1.817,-0.282,0.841,-0.031,0.075,0.169,37.6,-9.4,-20.2,2.6
H18,0.110,-2.653,-0.319,0.098,-0.037,0.074,-33.6,41.2,9.8,2.0
H19,-1.548,-2.813,0.088,0.124,-0.035,-0.042,-24.1,-4.7,26.0,2.0
H20,-1.470,-2.797,-2.258,0.056,0.086,0.058,-11.8,-172.4,-88.2,10.3
H21,-2.352,-1.406,-1.820,0.039,0.014,0.020,34.0,-28.4,-1.6,-0.4
H22,-0.528,-0.222,-2.442,-0.129,0.079,-0.201,-20.0,66.3,21.1,-1.8

Sum of the work: 127.1 kcal/mol. Energy above the relaxed shape: 141.5 kcal/mol